Enthalpies of isomers of C17H23N3O4 (calculated, isolated molecules, 298.15 K, ±0.3 kcal/mol):

{"isomer": "O=C(O[C@@H]1C[C@@H](O)CC[C@H]2C[C@@H](/C=N/O)N[C@@H]2C1)c1ccncc1", "delta_h_relative_to_the_lowest_isomer_listed_kcal_per_mol": 0.0}
{"isomer": "O=C(O[C@@H]1C[C@@H](O)CC[C@@H]2C[C@H](/C=N/O)N[C@@H]2C1)c1ccncc1", "delta_h_relative_to_the_lowest_isomer_listed_kcal_per_mol": 0.2}
{"isomer": "O=C(O[C@@H]1C[C@@H](O)CC[C@@H]2C[C@@H](/C=N\\O)N[C@@H]2C1)c1ccncc1", "delta_h_relative_to_the_lowest_isomer_listed_kcal_per_mol": 0.4}
{"isomer": "O=C(O[C@@H]1C[C@@H](O)CC[C@@H]2C[C@H](/C=N\\O)N[C@@H]2C1)c1ccncc1", "delta_h_relative_to_the_lowest_isomer_listed_kcal_per_mol": 0.9}